## Acidities, calculated (isolated molecules, 298.15 K, ±2 kJ/mol)

### CC(C)N1CCOC(CO)C1

ion formed            atom  deprotonation enthalpy (kJ/mol)
CC(C)N1CCOC(C[O-])C1  O     1563.3

### CC(C)N1CCOC(O)C1

ion formed           atom  deprotonation enthalpy (kJ/mol)
CC(C)N1CCOC([O-])C1  O     1531.7